**Computed bond lengths and angles (isolated molecules, atoms numbered as in the SMILES, hydrogens last)**

O=C(Cc1ccco1)NCCF:

bond: length (Å)
O1=C2: 1.218
C2-C3: 1.526
C3-C4: 1.482
C4:C5: 1.358
C5:C6: 1.433
C6:C7: 1.354
C7:O8: 1.360
C2-N9: 1.356
N9-C10: 1.445
C10-C11: 1.508
C11-F12: 1.391
O8:C4: 1.364
C3-H13: 1.088
C3-H14: 1.090
C5-H15: 1.076
C6-H16: 1.075
C7-H17: 1.074
N9-H18: 1.006
C10-H19: 1.089
C10-H20: 1.088
C11-H21: 1.089
C11-H22: 1.089

angle: value (degrees)
O1-C2-C3: 121.2
O1-C2-N9: 123.1
C3-C2-N9: 115.7
C2-C3-C4: 115.3
C3-C4-C5: 133.7
C3-C4-O8: 116.3
C5-C4-O8: 109.9
C4-C5-C6: 106.5
C5-C6-C7: 105.9
C6-C7-O8: 110.7
C7-O8-C4: 107.0
C2-N9-C10: 120.8
N9-C10-C11: 112.1
C10-C11-F12: 109.1

O=C(Cc1ccco1)NCOc1ccccc1:

bond: length (Å)
O1=C2: 1.218
C2-C3: 1.524
C3-C4: 1.483
C4:C5: 1.356
C5:C6: 1.434
C6:C7: 1.352
C7:O8: 1.365
C2-N9: 1.358
N9-C10: 1.437
C10-O11: 1.410
O11-C12: 1.371
C12:C13: 1.391
C13:C14: 1.395
C14:C15: 1.387
C15:C16: 1.393
C16:C17: 1.386
O8:C4: 1.369
C17:C12: 1.394
C3-H18: 1.093
C3-H19: 1.086
C5-H20: 1.075
C6-H21: 1.075
C7-H22: 1.074
N9-H23: 1.007
C10-H24: 1.088
C10-H25: 1.086
C13-H26: 1.080
C14-H27: 1.081
C15-H28: 1.080
C16-H29: 1.081
C17-H30: 1.080

angle: value (degrees)
O1-C2-C3: 120.7
O1-C2-N9: 123.5
C3-C2-N9: 115.8
C2-C3-C4: 116.6
C3-C4-C5: 133.3
C3-C4-O8: 116.9
C5-C4-O8: 109.9
C4-C5-C6: 106.6
C5-C6-C7: 106.1
C6-C7-O8: 110.5
C7-O8-C4: 106.9
C2-N9-C10: 123.2
N9-C10-O11: 112.1
C10-O11-C12: 118.5

O=C(Cc1ccco1)NCS:

bond: length (Å)
O1=C2: 1.218
C2-C3: 1.523
C3-C4: 1.483
C4:C5: 1.355
C5:C6: 1.434
C6:C7: 1.352
C7:O8: 1.365
C2-N9: 1.357
N9-C10: 1.437
C10-S11: 1.820
O8:C4: 1.369
C3-H12: 1.092
C3-H13: 1.087
C5-H14: 1.075
C6-H15: 1.075
C7-H16: 1.074
N9-H17: 1.006
C10-H18: 1.086
C10-H19: 1.085
S11-H20: 1.338

angle: value (degrees)
O1-C2-C3: 121.1
O1-C2-N9: 122.3
C3-C2-N9: 116.5
C2-C3-C4: 116.5
C3-C4-C5: 133.1
C3-C4-O8: 117.0
C5-C4-O8: 109.9
C4-C5-C6: 106.6
C5-C6-C7: 106.1
C6-C7-O8: 110.5
C7-O8-C4: 106.9
C2-N9-C10: 119.3
N9-C10-S11: 114.7